Geometry, calculated (gas phase, Å, at the energy minimum)

27
C12H11ClN2O
H -0.44 2.51 -3.80
C 1.26 3.82 -1.17
C -0.45 -1.65 0.67
H 1.60 -0.98 3.09
C -1.91 -3.61 1.37
N -0.36 -0.59 -0.13
C 1.20 2.74 -0.31
C 0.55 1.56 -0.68
C 1.23 0.29 1.40
H -0.84 -3.39 -0.47
N 0.22 -1.82 1.82
Cl 0.75 5.07 -3.51
C -0.04 1.49 -1.95
H -2.20 -2.29 -0.32
H -0.54 0.58 -2.23
H 1.93 1.06 1.70
C 1.06 -0.84 2.16
C 0.48 0.39 0.22
H -0.25 -3.78 2.29
O -0.91 -4.41 1.97
H 1.76 4.74 -0.88
H -2.66 -4.29 0.98
C -1.38 -2.75 0.23
H 1.65 2.83 0.67
H -2.40 -2.97 2.12
C 0.67 3.73 -2.42
C 0.02 2.57 -2.82

Structure: OCCc1nccc(-c2ccc(Cl)cc2)n1

38
C14H19N3O2
H -2.19 2.83 -6.16
H 2.44 0.72 3.96
C -0.48 -1.61 0.26
C 0.06 0.85 0.70
C -0.82 -0.16 -0.00
C -1.14 1.09 -3.47
O -0.67 0.01 -1.43
C 2.13 0.18 3.06
H 2.40 0.79 2.20
H 0.23 -0.03 4.08
O -2.16 1.70 -1.42
H -1.87 0.04 0.24
H -1.24 0.78 2.41
C -1.89 2.04 -4.18
H -0.66 -3.12 1.74
H -1.16 -2.22 -0.35
C 0.61 -0.11 3.06
H 0.08 1.89 2.58
C 2.78 -1.19 2.94
C -1.38 0.97 -2.00
C 0.52 -1.60 2.65
C -0.61 -2.03 1.72
H 2.86 -1.66 3.93
H 2.02 -2.88 2.03
H 1.11 0.62 0.47
H 0.53 -1.80 -0.09
H -2.62 2.64 -3.66
N -0.23 0.31 -4.03
H 3.77 -1.15 2.49
N 0.01 0.40 -5.34
C -0.68 1.28 -6.06
N 1.84 -1.88 2.08
H -1.56 -1.69 2.14
H 0.39 -2.17 3.58
H -0.44 1.30 -7.11
C -1.65 2.13 -5.53
C -0.17 0.89 2.21
H -0.16 1.83 0.29

Structure: O=C(O[C@@H]1CC[C@@H]2CCN[C@@H]2CC1)c1cccnn1